# Calculated geometry and vibrations (gas phase, Å, at the energy minimum)

## C[P@](C/C=N\O)Nc1ncc([P@@](C)[C@H](O)F)nn1, C8H14FN5O2P2

32
C8H14FN5O2P2
C -1.7064 -1.6821 1.0852
C -1.5322 -0.3329 1.4447
H -1.6674 -1.5267 4.0769
O -0.2478 2.2115 2.7984
O 2.6048 1.8430 -4.1141
H -2.8143 -0.5185 4.9782
P 1.3792 -1.1289 -2.8929
F 0.1220 0.2531 3.8781
H -0.2292 1.8719 1.8861
H 3.2912 2.4937 -4.2752
H -0.5724 0.2549 -3.2008
C -2.5664 -0.9197 3.9958
H -2.3303 -2.3444 1.6717
C 0.4866 0.4384 -3.3775
C -0.8091 1.2555 3.5933
N 1.9099 2.4158 -3.0268
H -1.0622 1.7124 4.5500
P -2.3564 0.4993 2.8517
H -3.4078 -1.5314 3.6744
C 0.9068 1.6962 -2.7003
H 3.2222 -1.3863 -1.3873
H 0.6446 0.5400 -4.4501
H 2.3290 0.1034 -0.9808
H 0.0359 -2.8134 -1.9418
N -0.7557 0.4408 0.6905
C -0.3408 -1.3431 -0.6703
H 3.3951 0.0549 -2.4004
N 0.2749 -1.8500 -1.7716
H 0.3562 2.0657 -1.8476
N -1.1230 -2.1974 0.0275
N -0.1364 -0.0554 -0.3746
C 2.6993 -0.5201 -1.7905

Harmonic vibrations (cm^-1): 20, 32, 38, 61, 64, 84, 91, 122, 140, 174, 189, 202, 204, 215, 225, 274, 277, 322, 327, 339, 353, 372, 397, 421, 439, 467, 528, 550, 564, 583, 639, 653, 679, 699, 708, 718, 731, 736, 797, 823, 858, 895, 896, 906, 912, 913, 927, 936, 972, 985, 1025, 1065, 1102, 1166, 1179, 1212, 1242, 1272, 1290, 1318, 1325, 1328, 1350, 1355, 1374, 1430, 1455, 1462, 1476, 1476, 1476, 1486, 1504, 1549, 1604, 1698, 3042, 3045, 3068, 3082, 3126, 3127, 3135, 3144, 3152, 3179, 3212, 3569, 3614, 3848
Zero-point energy: 6.510 eV
Entropy at 298.15 K (vibrations below 60 cm^-1 counted as 60): 606.4 J/(mol K)
Rotational constants (GHz): 0.649, 0.177, 0.154

## C[P@](C/C=N\O)Nc1ncc([P@@](C)[C@@H](O)F)nn1, C8H14FN5O2P2

32
C8H14FN5O2P2
H -0.5677 1.2189 3.7341
H 2.4213 1.9330 1.6910
H -1.8111 -2.2603 -1.1132
C 1.8795 1.4098 0.9120
N 0.0026 1.2463 -0.5128
O -0.0478 -1.4552 1.4297
C 0.5750 1.7839 0.5665
C 0.5315 -2.0178 -3.2478
N 2.2883 -1.3342 -1.1819
N 0.6104 0.2664 -1.1553
C -0.9824 -2.2569 -0.4169
P -0.3946 2.9318 1.6061
H -2.0047 1.0331 1.3368
H -1.8314 3.0449 -0.3672
N 2.4965 0.4181 0.3025
H 1.2216 -1.6321 -3.9967
C -1.6060 1.6219 2.1621
H -0.1976 -4.1107 -1.0439
H -0.1447 -1.2264 -2.9405
H 3.1938 -1.5407 -0.7889
H -0.3345 -0.8426 2.1212
C -1.4473 3.7569 0.3597
H -0.0243 -2.8438 -3.6947
H -2.2688 4.2447 0.8813
C 1.7688 -0.1865 -0.6519
O -1.0268 0.7228 3.0482
N -1.1558 -1.4657 0.5713
F -2.6604 2.2667 2.7834
P 1.5082 -2.7097 -1.8711
H 0.6894 -3.3722 0.2848
C 0.1797 -3.1608 -0.6545
H -0.8607 4.5165 -0.1532

Harmonic vibrations (cm^-1): 37, 58, 73, 79, 86, 103, 109, 131, 143, 163, 170, 183, 186, 203, 227, 254, 271, 312, 326, 329, 353, 376, 396, 414, 443, 473, 514, 551, 574, 595, 633, 646, 654, 690, 708, 723, 728, 752, 806, 828, 852, 892, 908, 911, 920, 923, 932, 943, 971, 1031, 1042, 1062, 1094, 1108, 1170, 1218, 1241, 1242, 1281, 1320, 1322, 1342, 1346, 1348, 1429, 1434, 1442, 1454, 1466, 1468, 1473, 1480, 1486, 1544, 1596, 1703, 3036, 3039, 3047, 3103, 3112, 3122, 3141, 3150, 3162, 3169, 3179, 3594, 3705, 3790
Zero-point energy: 6.512 eV
Entropy at 298.15 K (vibrations below 60 cm^-1 counted as 60): 598.2 J/(mol K)
Rotational constants (GHz): 0.670, 0.227, 0.204

## C[P@](C/C=N/O)c1cnoc1, C6H9N2O2P

20
C6H9N2O2P
C -0.9529 1.5222 1.1271
N -1.8241 -0.1577 -1.6598
O 2.6103 -1.7660 1.6114
H 0.0069 -1.0743 -1.7144
C 2.5164 -0.4879 1.2318
H 3.4256 0.0868 1.2751
H -0.4823 -1.6336 0.9151
H -0.4585 1.9771 -1.7162
C 0.5597 -1.4048 1.0740
H -1.5974 0.6998 0.8191
C 1.2477 -0.1670 0.8651
O -2.2930 -1.4772 -1.7851
C -0.5491 -0.1434 -1.6333
N 1.3461 -2.3502 1.5101
H -3.2429 -1.3556 -1.8471
P 0.6970 1.4718 0.3297
H -0.8200 1.4988 2.2075
C 0.1741 1.1364 -1.4291
H -1.4379 2.4607 0.8618
H 1.0741 1.1640 -2.0427

Harmonic vibrations (cm^-1): 32, 51, 89, 117, 162, 182, 196, 237, 295, 325, 330, 402, 412, 453, 579, 614, 658, 682, 724, 798, 871, 879, 909, 911, 918, 928, 971, 980, 995, 1077, 1152, 1165, 1206, 1238, 1258, 1288, 1329, 1335, 1430, 1460, 1469, 1470, 1477, 1600, 1690, 3038, 3059, 3114, 3127, 3129, 3135, 3238, 3266, 3842
Zero-point energy: 4.110 eV
Entropy at 298.15 K (vibrations below 60 cm^-1 counted as 60): 448.1 J/(mol K)
Rotational constants (GHz): 1.325, 0.697, 0.541

## C[P@](C/C=N/O)c1ncn(C(=O)N[C@@H]2CCCc3ncncc32)n1, C14H18N7O2P

42
C14H18N7O2P
C -2.4095 -0.8847 2.9088
C 3.1938 -0.9331 -1.4992
H 4.9282 0.7059 0.1105
C -0.2858 -1.2312 -1.9650
H -4.9620 -0.4397 1.3050
C 0.7855 1.7176 -0.2906
O -1.8027 2.3974 1.5230
C 4.3395 0.0087 -1.8467
N -1.4762 -1.7025 0.1082
H -2.8575 -1.9761 -2.8057
H -3.4810 1.0300 2.4341
C 4.4712 1.1070 -0.7982
C 1.9380 1.0992 -0.7580
H -1.3651 -1.1950 2.8836
C 2.0169 3.3126 0.7300
C -2.6597 -1.9557 -1.7489
H -5.6351 -2.0702 1.1986
H 3.1526 -1.7818 -2.1805
C -2.7404 -1.9860 0.3558
N -3.5103 -2.1607 -0.7721
N 3.1818 2.8117 0.3394
H -0.1936 1.3039 -0.4970
C 3.1483 1.6973 -0.4034
H 5.2761 -0.5410 -1.9251
H -2.7394 -0.9289 3.9501
C -2.5273 0.5086 2.3989
H 4.1501 0.4529 -2.8272
H 5.1197 1.9154 -1.1338
O -0.3247 -1.0981 -3.1657
H 1.6774 0.0727 -2.6201
P -3.3867 -2.2030 2.0413
N -1.4959 1.1022 1.9385
H 3.3250 -1.3269 -0.4874
N 0.8072 2.8205 0.4576
C -5.0217 -1.4053 1.8024
N -1.4313 -1.6871 -1.2524
H -0.9365 2.7488 1.2481
C 1.8759 -0.1749 -1.5751
H 0.5516 -1.0706 -0.1538
H -5.4950 -1.2896 2.7772
H 2.0502 4.2077 1.3360
N 0.7482 -0.9776 -1.1412

Harmonic vibrations (cm^-1): 19, 34, 43, 55, 78, 84, 91, 112, 125, 131, 141, 162, 182, 190, 214, 231, 251, 274, 284, 303, 319, 331, 344, 379, 412, 421, 444, 457, 472, 512, 547, 567, 590, 619, 627, 639, 656, 690, 727, 735, 740, 761, 762, 788, 810, 850, 871, 877, 902, 904, 914, 915, 938, 952, 964, 990, 998, 1008, 1020, 1028, 1074, 1091, 1117, 1121, 1153, 1180, 1187, 1200, 1211, 1213, 1235, 1241, 1243, 1272, 1275, 1283, 1286, 1311, 1322, 1330, 1349, 1363, 1382, 1384, 1394, 1422, 1433, 1440, 1444, 1466, 1471, 1478, 1490, 1498, 1505, 1515, 1522, 1570, 1602, 1637, 1693, 1802, 3028, 3035, 3039, 3041, 3044, 3061, 3098, 3102, 3104, 3108, 3121, 3134, 3146, 3180, 3196, 3283, 3551, 3555
Zero-point energy: 9.021 eV
Entropy at 298.15 K (vibrations below 60 cm^-1 counted as 60): 646.7 J/(mol K)
Rotational constants (GHz): 0.364, 0.149, 0.118

## C[P@](C/C=N\O)c1ncn(C(=O)N[C@H]2CCCc3ncncc32)n1, C14H18N7O2P

42
C14H18N7O2P
N -1.4563 0.2616 0.1855
C 3.3473 0.6801 -4.1389
O 5.3396 -0.6038 -2.8761
C -3.0225 -1.2626 1.2611
C 3.8720 1.0574 -2.8004
H -2.2742 -2.6904 3.6091
H -3.0216 0.8823 1.3329
H 2.6901 -1.2293 -1.9297
N 0.6192 2.0199 -3.3357
C 2.2780 -1.6601 -2.8406
H 3.0477 1.5727 -4.6874
H -2.2933 -2.0591 1.0802
C -0.4991 1.1345 2.8022
H -4.3888 -2.4347 2.4509
C -1.3856 1.4409 -0.4488
H -3.6979 -1.2372 0.4067
H 3.4244 1.8885 -2.2704
N 4.8064 0.4780 -2.1496
N 0.2146 1.2617 3.9187
P 1.8321 -0.3914 -4.0812
H -4.4418 -0.7120 2.7737
C 0.8143 0.6918 -3.0301
N -0.5257 1.3990 -1.5828
H 0.4812 0.4877 5.8066
C -0.2164 2.4218 -2.4087
H -0.2683 1.8274 2.0016
H -0.6275 3.4067 -2.2763
C -3.7692 -1.5456 2.5571
C -1.4968 0.1768 2.6423
H 3.0099 -2.3318 -3.2854
H 6.0417 -0.9048 -2.2959
H 1.3815 -2.2285 -2.5993
C -2.7859 -1.7287 3.7050
H -0.8852 -0.4892 -0.1727
H 4.0960 0.1429 -4.7169
C -1.7361 -0.6552 3.7353
N -1.0233 -0.5430 4.8641
C -2.2925 0.0699 1.3563
H -3.2858 -1.7422 4.6723
O -1.9507 2.4698 -0.1543
C -0.0912 0.4025 4.8926
N 0.1396 0.2760 -1.9728

Harmonic vibrations (cm^-1): 11, 12, 33, 37, 45, 67, 82, 90, 108, 120, 131, 153, 184, 197, 201, 224, 251, 278, 291, 294, 325, 339, 361, 375, 404, 423, 442, 453, 467, 514, 542, 553, 566, 585, 618, 626, 644, 649, 688, 737, 741, 744, 763, 776, 833, 846, 859, 873, 903, 909, 913, 917, 921, 940, 946, 962, 992, 1011, 1019, 1024, 1042, 1073, 1107, 1118, 1149, 1180, 1184, 1200, 1209, 1214, 1233, 1235, 1241, 1273, 1275, 1283, 1287, 1312, 1329, 1331, 1343, 1377, 1381, 1384, 1385, 1393, 1421, 1434, 1439, 1451, 1462, 1470, 1474, 1488, 1498, 1505, 1524, 1569, 1603, 1627, 1701, 1797, 3018, 3033, 3041, 3043, 3063, 3074, 3097, 3099, 3104, 3138, 3138, 3141, 3171, 3184, 3191, 3283, 3587, 3846
Zero-point energy: 9.005 eV
Entropy at 298.15 K (vibrations below 60 cm^-1 counted as 60): 660.1 J/(mol K)
Rotational constants (GHz): 0.372, 0.104, 0.096

## C[P@](C/C=N/O)c1ncsn1, C5H8N3OPS

19
C5H8N3OPS
H -0.8066 1.3089 -2.1099
H -1.4153 -0.8785 -0.0022
C 1.4339 -0.7276 0.0992
H 1.7668 2.0955 1.0275
N 1.2004 -1.9544 -0.4776
C -0.4834 0.4230 -1.5632
C -1.4856 0.0723 -0.5254
C 0.8679 1.9857 0.4244
H 1.4091 -3.9382 0.2002
S 2.0653 -2.2349 1.8647
H 0.6367 2.9460 -0.0346
H 0.0424 1.6815 1.0644
N -2.4023 0.9062 -0.2288
H -3.8628 1.0959 0.9133
N 1.8915 -0.6832 1.3343
C 1.5040 -2.8810 0.3931
O -3.2144 0.3982 0.7994
H -0.3640 -0.3971 -2.2715
P 1.2162 0.7817 -0.9071

Harmonic vibrations (cm^-1): 30, 40, 81, 108, 143, 165, 179, 230, 272, 321, 328, 391, 402, 426, 507, 569, 666, 687, 719, 740, 796, 806, 852, 872, 906, 918, 936, 964, 981, 1083, 1196, 1216, 1239, 1284, 1287, 1330, 1363, 1425, 1454, 1464, 1466, 1472, 1694, 3046, 3061, 3117, 3128, 3137, 3146, 3232, 3847
Zero-point energy: 3.702 eV
Entropy at 298.15 K (vibrations below 60 cm^-1 counted as 60): 458.4 J/(mol K)
Rotational constants (GHz): 1.227, 0.542, 0.471